Electron affinities of radicals (calculated, gas phase, 298.15 K, machine-learned potential, ±2 kJ/mol)

| radical | anion | electron affinity (kJ/mol) |
| --- | --- | --- |
| CC(=O)OC1CCC([NH])CC1 | CC(=O)OC1CCC([NH-])CC1 | 103 |
| [CH2]C(=O)OC1CCC(N)CC1 | [CH2-]C(=O)OC1CCC(N)CC1 | 178 |
| [S]COCOc1ccccc1 | [S-]COCOc1ccccc1 | 240 |
| O=C(O)[CH]C=CC(=O)C[N+](=O)[O-] | O=C(O)[CH-]C=CC(=O)C[N+](=O)[O-] | 307 |
| [O]C(=O)CC=CC(=O)C[N+](=O)[O-] | O=C([O-])CC=CC(=O)C[N+](=O)[O-] | 409 |